Calculated reaction enthalpies from bond strengths (isolated molecules, 298.15 K, bond dissociation enthalpies in kJ/mol, ±2 kJ/mol)

C=COCC=CC(=O)OC + [H][H] (hydrogen) → C=CO (vinyl alcohol) + CC=CC(=O)OC; broken O-C in C=COCC=CC(=O)OC 204.1, H-H in [H][H] (hydrogen) 435.4; formed O-H in C=CO (vinyl alcohol) 357.9, C-H in CC=CC(=O)OC 359.3; ΔH 639.5 - 717.2 = -77.7 kJ/mol